Reaction thermochemistry (computed, gas phase, 298.15 K, ±3 kJ/mol)

| reaction | type | ΔH (kJ/mol) | ΔG (kJ/mol) |
| --- | --- | --- | --- |
| OOCc1ccc(C(F)(F)F)cc1 + nitric acid (O[N+](=O)[O-]) = O=[N+]([O-])c1cc(COO)ccc1C(F)(F)F + water (O) | nitration of the aromatic ring with nitric acid | -90.4 | -83.5 |
| OOCc1ccc(C(F)(F)F)cc1 + methane (C) = methyl hydroperoxide (COO) + Cc1ccc(C(F)(F)F)cc1 | exchange of groups with methane | 16.9 | 4.6 |
| OOCc1ccc(C(F)(F)F)cc1 + dimethyl sulfide (CSC) = OCc1ccc(C(F)(F)F)cc1 + dimethyl sulfoxide (CS(C)=O) | oxidation of dimethyl sulfide by the hydroperoxide | -186.2 | -185.9 |
| OOCc1ccc(C(F)(F)F)cc1 + methane (C) = Cc1ccc(COO)cc1 + fluoroform (FC(F)F) | exchange of groups with methane | 20.6 | 10.3 |
| OOCc1ccc(C(F)(F)F)cc1 + chlorine (ClCl) = OOC(Cl)c1ccc(C(F)(F)F)cc1 + hydrogen chloride (Cl) | chlorination of a saturated carbon | -132.4 | -128.6 |
| OOCc1ccc(C(F)(F)F)cc1 + nitric acid (O[N+](=O)[O-]) = O=[N+]([O-])c1cc(C(F)(F)F)ccc1COO + water (O) | nitration of the aromatic ring with nitric acid | -106.0 | -99.2 |
| OOCc1ccc(C(F)(F)F)cc1 = O=Cc1ccc(C(F)(F)F)cc1 + water (O) | loss of water from the hydroperoxide | -252.8 | -297.6 |
| OOCc1ccc(C(F)(F)F)cc1 + hydrogen ([H][H]) = OCc1ccc(C(F)(F)F)cc1 + water (O) | reduction of the hydroperoxide with hydrogen | -313.8 | -324.3 |
| N#Cc1ncccc1Cl + chlorine (ClCl) = N#Cc1nc(Cl)ccc1Cl + hydrogen chloride (Cl) | chlorination of the aromatic ring | -120.8 | -118.9 |
| N#Cc1ncccc1Cl + chlorine (ClCl) = N#Cc1nccc(Cl)c1Cl + hydrogen chloride (Cl) | chlorination of the aromatic ring | -110.6 | -108.3 |
| N#Cc1ncccc1Cl + nitric acid (O[N+](=O)[O-]) = N#Cc1nccc([N+](=O)[O-])c1Cl + water (O) | nitration of the aromatic ring with nitric acid | -81.2 | -76.1 |
| N#Cc1ncccc1Cl + water (O) = NC(=O)c1ncccc1Cl | addition of water to the C≡N bond | -86.2 | -38.2 |
| N#Cc1ncccc1Cl + methane (C) = hydrogen cyanide (C#N) + Cc1ncccc1Cl | exchange of groups with methane | 7.8 | 5.5 |
| N#Cc1ncccc1Cl + nitric acid (O[N+](=O)[O-]) = N#Cc1nc([N+](=O)[O-])ccc1Cl + water (O) | nitration of the aromatic ring with nitric acid | -105.3 | -99.9 |
| O=Cc1cc2c(c(NCc3ccccc3)c1)CCC2 + nitric acid (O[N+](=O)[O-]) = O=Cc1cc(NCc2ccccc2)c2c(c1[N+](=O)[O-])CCC2 + water (O) | nitration of the aromatic ring with nitric acid | -112.8 | -106.2 |
| O=Cc1cc2c(c(NCc3ccccc3)c1)CCC2 + methane (C) = formaldehyde (C=O) + Cc1cc2c(c(NCc3ccccc3)c1)CCC2 | exchange of groups with methane | 58.8 | 52.2 |
| O=Cc1cc2c(c(NCc3ccccc3)c1)CCC2 + methylamine (CN) = CN=Cc1cc2c(c(NCc3ccccc3)c1)CCC2 + water (O) | imine formation with methylamine | -18.4 | -12.8 |
| O=Cc1cc2c(c(NCc3ccccc3)c1)CCC2 + hydrogen peroxide (OO) = O=C(O)c1cc2c(c(NCc3ccccc3)c1)CCC2 + water (O) | oxidation of the C(=O)-H group with hydrogen peroxide | -363.1 | -356.8 |
| O=Cc1cc2c(c(NCc3ccccc3)c1)CCC2 + chlorine (ClCl) = O=Cc1cc(NCc2ccccc2)c2c(c1Cl)CCC2 + hydrogen chloride (Cl) | chlorination of the aromatic ring | -117.3 | -115.1 |
| O=Cc1cc2c(c(NCc3ccccc3)c1)CCC2 + chlorine (ClCl) = O=Cc1cc2c(c(NCc3ccccc3)c1)CC(Cl)C2 + hydrogen chloride (Cl) | chlorination of a saturated carbon | -127.0 | -124.1 |
| O=Cc1cc2c(c(NCc3ccccc3)c1)CCC2 + chlorine (ClCl) = O=Cc1cc2c(c(NC(Cl)c3ccccc3)c1)CCC2 + hydrogen chloride (Cl) | chlorination of a saturated carbon | -134.6 | -131.0 |
| O=Cc1cc2c(c(NCc3ccccc3)c1)CCC2 + chlorine (ClCl) = O=Cc1cc2c(c(NCc3ccccc3Cl)c1)CCC2 + hydrogen chloride (Cl) | chlorination of the aromatic ring | -129.0 | -121.9 |